**Geometry (calculated, gas phase, Å, at the energy minimum)**

22
C7H11NO3
O -0.941 3.980 0.316
C -1.264 1.730 -0.346
H -1.245 -0.388 -1.900
C 2.735 -1.710 0.226
H -1.566 1.580 2.016
C 1.236 -1.687 0.124
O 0.525 -2.266 0.917
N -1.450 0.015 1.338
H 3.047 -2.421 0.984
C -1.213 0.298 0.119
H 1.174 0.057 -1.110
C 0.655 -0.902 -1.037
H 3.182 -1.960 -0.735
H 3.087 -0.713 0.496
H -1.318 -1.675 -0.691
C -0.858 -0.719 -0.936
O -1.464 2.562 1.942
H -2.199 1.868 -0.898
H -0.473 1.917 -1.072
H 0.911 -1.447 -1.949
C -1.197 2.862 0.677
H -1.363 -0.982 1.520

Structure: CC(=O)CCC(=N)CC(=O)O

23
C9H11NOS
C -3.811 -0.393 -0.288
C 1.761 -0.439 0.105
H -4.312 -0.696 -1.201
H 2.276 1.615 -0.322
H -0.094 1.459 -0.633
C 2.607 0.594 -0.215
S 2.623 -1.930 0.183
C 4.101 -1.170 -0.214
C 3.950 0.175 -0.399
N -0.439 -1.379 0.595
C -1.801 0.960 0.560
H 0.182 1.620 1.095
H -2.191 1.978 0.654
C -2.529 0.322 -0.608
H -3.573 -1.267 0.319
H -2.046 0.428 1.477
H -4.463 0.250 0.305
C 0.314 -0.373 0.360
C -0.303 1.004 0.336
H 0.086 -2.253 0.577
H 5.002 -1.755 -0.289
H 4.762 0.836 -0.658
O -2.103 0.414 -1.738

Structure: CC(=O)CCC(=N)c1cccs1